Tautomeric equilibria, calculated (isolated molecules, 298.15 K, machine-learned potential, ±0.4 kcal/mol)

tautomer A      tautomer B      ΔH (A to B) (kcal/mol)  ΔG (A to B) (kcal/mol)  B at equilibrium (%)
COC(=O)NC1CCS1  COC(O)=NC1CCS1  17.4                    18.4                    <1